# Computed conformers (gas phase, atoms numbered as in the SMILES, hydrogens last, machine-learned potential, ±0.004 eV)

## CC(C)[C@H]1NC(=O)[C@H]1S(C)(=O)=O

conformer	shape	relative energy (eV)
1	C1-C2-C4-N5 179°; C6-C8-S9-C10 -65°	0.000
2	C1-C2-C4-N5 -17°; C6-C8-S9-C10 -68°	0.151
3	C1-C2-C4-N5 -52°; C6-C8-S9-C10 -75°	0.189

## C[C@H]1C(=O)N[C@@H]1C(=O)O

conformer	shape	relative energy (eV)
1	N5-C6-C7-O8 -2°; C6-C7-O9-H16 179°	0.000
2	N5-C6-C7-O8 164°; C6-C7-O9-H16 -177°	0.035
3	N5-C6-C7-O8 168°; C6-C7-O9-H16 4°	0.089

## C[C@H]1C(=O)N[C@H]1C(N)=O

conformer	shape	relative energy (eV)
1	N5-C6-C7-N8 5°; C6-C7-N8-H16 5°	0.000
2	N5-C6-C7-N8 -171°; C6-C7-N8-H16 8°	0.074

## C[C@H]1C(=O)N[C@@H]1C(N)=O

conformer	shape	relative energy (eV)
1	N5-C6-C7-N8 -12°; C6-C7-N8-H16 0°	0.000
2	N5-C6-C7-N8 179°; C6-C7-N8-H16 4°	0.092

## C[C@H]1C(=O)N[C@H]1CF

conformer	shape	relative energy (eV)
1	N5-C6-C7-F8 -71°	0.000
2	N5-C6-C7-F8 45°	0.054

## C[C@H]1C(=O)N[C@@H]1CF

conformer	shape	relative energy (eV)
1	N5-C6-C7-F8 70°	0.000
2	N5-C6-C7-F8 -57°	0.050